A relaxed molecule, calculated positions (Å). Atoms in the order of the SMILES, hydrogens last

CS(=O)(=O)O[C@@H]1CCC[C@H]1C(N)=O

Double bonds: S2=O3, S2=O4, C11=O13

C1: at (2.99, 0.46, 1.94)
S2: at (1.55, 1.18, 1.25)
O3: at (0.92, 2.02, 2.21)
O4: at (1.86, 1.73, -0.03)
O5: at (0.71, -0.14, 1.07)
C6: at (-0.60, 0.03, 0.44)
C7: at (-1.46, -1.14, 0.89)
C8: at (-1.07, -2.26, -0.08)
C9: at (-1.03, -1.52, -1.42)
C10: at (-0.47, -0.13, -1.09)
C11: at (-1.21, 1.00, -1.80)
N12: at (-0.49, 2.14, -1.92)
O13: at (-2.36, 0.89, -2.19)
H14: at (2.72, -0.03, 2.87)
H15: at (3.40, -0.25, 1.22)
H16: at (3.68, 1.27, 2.12)
H17: at (-0.99, 1.00, 0.75)
H18: at (-2.50, -0.87, 0.73)
H19: at (-1.31, -1.37, 1.94)
H20: at (-0.09, -2.65, 0.18)
H21: at (-1.78, -3.08, -0.07)
H22: at (-0.44, -2.03, -2.17)
H23: at (-2.04, -1.39, -1.81)
H24: at (0.59, -0.05, -1.34)
H25: at (-0.97, 2.96, -2.26)
H26: at (0.40, 2.24, -1.46)